Acidities, calculated (isolated molecules, 298.15 K, from a machine-learned potential, ±0.6 kcal/mol)

**CC(=O)OCOC(=O)C(O)C(C)=O**

ion formed,atom,deprotonation enthalpy (kcal/mol)
CC(=O)OCOC(=O)[C-](O)C(C)=O,C,335.5
[CH2-]C(=O)C(O)C(=O)OCOC(C)=O,C,348.5
[CH2-]C(=O)OCOC(=O)C(O)C(C)=O,C,353.7
CC(=O)OCOC(=O)C([O-])C(C)=O,O,355.5

**NC(=O)c1cnc(-c2ccccc2)nc1**

ion formed,atom,deprotonation enthalpy (kcal/mol)
[NH-]C(=O)c1cnc(-c2ccccc2)nc1,N,343.8

**O=C(COC(F)(F)F)NCc1cccs1**

ion formed,atom,deprotonation enthalpy (kcal/mol)
O=C(COC(F)(F)F)[N-]Cc1cccs1,N,346.3
O=C([CH-]OC(F)(F)F)NCc1cccs1,C,360.5

**OB(O)C1C=CCCC1**

ion formed,atom,deprotonation enthalpy (kcal/mol)
[O-]B(O)C1C=CCCC1,O,354.9